Heats of reaction, computed (gas phase, 298.15 K, from a machine-learned potential, ±0.04 eV):

reaction: ΔH (eV)
C=Cc1cccc2cc(SC)[nH]c12 + C=CC=C (1,3-butadiene) = CSc1cc2cccc(C3CC=CCC3)c2[nH]1: -1.610
C=Cc1cccc2cc([N+](=O)[O-])[nH]c12 + ClCl (chlorine) = C=Cc1cccc2c(Cl)c([N+](=O)[O-])[nH]c12 + Cl (hydrogen chloride): -1.051